Relaxed molecules, computed positions (Å). Atoms in the order of the SMILES, hydrogens last

CC(=O)N[C@H]1C=CCC[C@@H]1C(F)(F)F

Bonds of each atom but hydrogen, with their lengths:
C1: C2 1.50, H15 1.08, H16 1.09, H17 1.09
C2: C1 1.50, O3 1.22, N4 1.36
O3: C2 1.22
N4: C2 1.36, C5 1.45, H18 1.00
C5: N4 1.45, C6 1.51, C10 1.53, H19 1.09
C6: C5 1.51, C7 1.34, H20 1.08
C7: C6 1.34, C8 1.49, H21 1.09
C8: C7 1.49, C9 1.52, H22 1.10, H23 1.09
C9: C8 1.52, C10 1.53, H24 1.08, H25 1.09
C10: C5 1.53, C9 1.53, C11 1.51, H26 1.09
C11: C10 1.51, F12 1.34, F13 1.34, F14 1.33
F12: C11 1.34
F13: C11 1.34
F14: C11 1.33

Double bonds: C2=O3, C6=C7

| atom | x (Å) | y (Å) | z (Å) |
| --- | --- | --- | --- |
| C1 | 0.11 | -3.76 | 0.37 |
| C2 | 0.70 | -2.38 | 0.45 |
| O3 | 1.63 | -2.11 | 1.19 |
| N4 | 0.14 | -1.44 | -0.36 |
| C5 | 0.65 | -0.08 | -0.42 |
| C6 | 0.21 | 0.52 | -1.73 |
| C7 | -0.72 | 1.48 | -1.82 |
| C8 | -1.42 | 2.07 | -0.64 |
| C9 | -1.24 | 1.23 | 0.62 |
| C10 | 0.20 | 0.73 | 0.80 |
| C11 | 1.17 | 1.84 | 1.12 |
| F12 | 0.74 | 2.58 | 2.15 |
| F13 | 1.37 | 2.69 | 0.10 |
| F14 | 2.37 | 1.36 | 1.45 |
| H15 | -0.16 | -4.08 | 1.37 |
| H16 | 0.87 | -4.44 | -0.01 |
| H17 | -0.77 | -3.81 | -0.27 |
| H18 | -0.62 | -1.69 | -0.96 |
| H19 | 1.74 | -0.16 | -0.40 |
| H20 | 0.68 | 0.13 | -2.62 |
| H21 | -0.98 | 1.87 | -2.80 |
| H22 | -1.04 | 3.09 | -0.48 |
| H23 | -2.48 | 2.18 | -0.85 |
| H24 | -1.56 | 1.77 | 1.50 |
| H25 | -1.87 | 0.34 | 0.55 |
| H26 | 0.26 | 0.07 | 1.67 |

c1cc(-c2nccc(C3CC3)n2)ccn1

Bonds of each atom but hydrogen, with their lengths:
C1: C2 1.39, N15 1.33, H16 1.08
C2: C1 1.39, C3 1.39, H17 1.08
C3: C2 1.39, C4 1.48, C13 1.39
C4: C3 1.48, N5 1.34, N12 1.34
N5: C4 1.34, C6 1.33
C6: N5 1.33, C7 1.38, H18 1.08
C7: C6 1.38, C8 1.39, H19 1.08
C8: C7 1.39, C9 1.47, N12 1.34
C9: C8 1.47, C10 1.51, C11 1.51, H20 1.08
C10: C9 1.51, C11 1.49, H21 1.08, H22 1.08
C11: C9 1.51, C10 1.49, H23 1.08, H24 1.08
N12: C4 1.34, C8 1.34
C13: C3 1.39, C14 1.39, H25 1.08
C14: C13 1.39, N15 1.33, H26 1.08
N15: C1 1.33, C14 1.33

Aromatic bonds: C1:C2, C1:N15, C2:C3, C3:C13, C4:N5, C4:N12, N5:C6, C6:C7, C7:C8, C8:N12, C13:C14, C14:N15

| atom | x (Å) | y (Å) | z (Å) |
| --- | --- | --- | --- |
| C1 | 2.02 | -0.98 | 2.93 |
| C2 | 1.22 | -0.73 | 1.82 |
| C3 | 0.87 | 0.59 | 1.54 |
| C4 | 0.02 | 0.92 | 0.37 |
| N5 | -0.37 | 2.20 | 0.25 |
| C6 | -1.13 | 2.47 | -0.81 |
| C7 | -1.51 | 1.51 | -1.73 |
| C8 | -1.05 | 0.21 | -1.52 |
| C9 | -1.39 | -0.89 | -2.44 |
| C10 | -0.37 | -1.98 | -2.67 |
| C11 | -1.59 | -2.27 | -1.87 |
| N12 | -0.29 | -0.08 | -0.46 |
| C13 | 1.34 | 1.59 | 2.39 |
| C14 | 2.14 | 1.22 | 3.47 |
| N15 | 2.48 | -0.04 | 3.75 |
| H16 | 2.30 | -2.00 | 3.17 |
| H17 | 0.87 | -1.53 | 1.19 |
| H18 | -1.45 | 3.50 | -0.91 |
| H19 | -2.13 | 1.76 | -2.58 |
| H20 | -2.01 | -0.60 | -3.28 |
| H21 | 0.56 | -1.87 | -2.14 |
| H22 | -0.30 | -2.37 | -3.68 |
| H23 | -2.37 | -2.88 | -2.31 |
| H24 | -1.47 | -2.36 | -0.80 |
| H25 | 1.09 | 2.62 | 2.20 |
| H26 | 2.52 | 1.98 | 4.14 |

C/C(=C/C(F)F)CC#N

Bonds of each atom but hydrogen, with their lengths:
C1: C2 1.49, H10 1.09, H11 1.09, H12 1.09
C2: C1 1.49, C3 1.33, C7 1.52
C3: C2 1.33, C4 1.49, H13 1.08
C4: C3 1.49, F5 1.35, F6 1.37, H14 1.09
F5: C4 1.35
F6: C4 1.37
C7: C2 1.52, C8 1.46, H15 1.09, H16 1.09
C8: C7 1.46, N9 1.15
N9: C8 1.15

Double bond: C2=C3
Triple bond: C8#N9

| atom | x (Å) | y (Å) | z (Å) |
| --- | --- | --- | --- |
| C1 | 1.07 | -1.42 | -0.73 |
| C2 | 0.24 | -0.37 | -0.07 |
| C3 | 0.54 | 0.13 | 1.13 |
| C4 | -0.25 | 1.18 | 1.83 |
| F5 | 0.39 | 1.55 | 2.96 |
| F6 | -1.48 | 0.70 | 2.21 |
| C7 | -1.00 | 0.06 | -0.83 |
| C8 | -0.68 | 0.49 | -2.19 |
| N9 | -0.41 | 0.83 | -3.26 |
| H10 | 0.47 | -2.31 | -0.94 |
| H11 | 1.45 | -1.07 | -1.69 |
| H12 | 1.91 | -1.71 | -0.10 |
| H13 | 1.41 | -0.23 | 1.66 |
| H14 | -0.43 | 2.08 | 1.24 |
| H15 | -1.54 | 0.86 | -0.32 |
| H16 | -1.69 | -0.78 | -0.90 |

CP(C)[C@H](Br)CC(C)(C)C

Bonds of each atom but hydrogen, with their lengths:
C1: P2 1.83, H11 1.09, H12 1.09, H13 1.09
P2: C1 1.83, C3 1.83, C4 1.84
C3: P2 1.83, H14 1.09, H15 1.08, H16 1.09
C4: P2 1.84, Br5 1.97, C6 1.54, H17 1.09
Br5: C4 1.97
C6: C4 1.54, C7 1.53, H18 1.10, H19 1.09
C7: C6 1.53, C8 1.53, C9 1.53, C10 1.52
C8: C7 1.53, H20 1.09, H21 1.10, H22 1.09
C9: C7 1.53, H23 1.09, H24 1.09, H25 1.10
C10: C7 1.52, H26 1.09, H27 1.10, H28 1.09

| atom | x (Å) | y (Å) | z (Å) |
| --- | --- | --- | --- |
| C1 | -0.33 | -2.52 | 1.97 |
| P2 | -0.29 | -0.71 | 2.25 |
| C3 | -1.87 | -0.49 | 3.15 |
| C4 | -0.71 | -0.08 | 0.57 |
| Br5 | -2.40 | -0.77 | -0.18 |
| C6 | 0.44 | -0.33 | -0.42 |
| C7 | 0.77 | 0.80 | -1.40 |
| C8 | 1.89 | 0.30 | -2.31 |
| C9 | 1.27 | 2.03 | -0.64 |
| C10 | -0.43 | 1.18 | -2.25 |
| H11 | 0.50 | -2.82 | 1.33 |
| H12 | -1.27 | -2.84 | 1.51 |
| H13 | -0.21 | -3.02 | 2.93 |
| H14 | -2.09 | 0.57 | 3.26 |
| H15 | -1.76 | -0.92 | 4.14 |
| H16 | -2.70 | -0.98 | 2.64 |
| H17 | -0.91 | 0.99 | 0.67 |
| H18 | 1.35 | -0.53 | 0.17 |
| H19 | 0.23 | -1.25 | -0.97 |
| H20 | 2.77 | 0.01 | -1.73 |
| H21 | 1.56 | -0.57 | -2.89 |
| H22 | 2.19 | 1.08 | -3.01 |
| H23 | 0.50 | 2.44 | 0.01 |
| H24 | 1.56 | 2.81 | -1.34 |
| H25 | 2.14 | 1.78 | -0.02 |
| H26 | -1.25 | 1.58 | -1.65 |
| H27 | -0.15 | 1.95 | -2.98 |
| H28 | -0.82 | 0.32 | -2.80 |

CONC(=O)NC#N

Bonds of each atom but hydrogen, with their lengths:
C1: O2 1.43, H9 1.09, H10 1.09, H11 1.09
O2: C1 1.43, N3 1.41
N3: O2 1.41, C4 1.40, H12 1.01
C4: N3 1.40, O5 1.20, N6 1.38
O5: C4 1.20
N6: C4 1.38, C7 1.34, H13 1.01
C7: N6 1.34, N8 1.17
N8: C7 1.17

Double bond: C4=O5
Triple bond: C7#N8

| atom | x (Å) | y (Å) | z (Å) |
| --- | --- | --- | --- |
| C1 | 1.67 | -0.49 | -1.31 |
| O2 | 1.25 | -0.17 | 0.02 |
| N3 | 0.19 | -1.03 | 0.37 |
| C4 | -0.95 | -0.38 | 0.86 |
| O5 | -1.79 | -0.95 | 1.50 |
| N6 | -1.03 | 0.94 | 0.45 |
| C7 | -2.06 | 1.71 | 0.82 |
| N8 | -2.95 | 2.41 | 1.10 |
| H9 | 2.04 | -1.51 | -1.35 |
| H10 | 0.84 | -0.37 | -2.01 |
| H11 | 2.47 | 0.21 | -1.54 |
| H12 | 0.51 | -1.73 | 1.02 |
| H13 | -0.20 | 1.37 | 0.07 |

O=[N+]([O-])/C=C(/C(F)F)C1CC1

Bonds of each atom but hydrogen, with their lengths:
O1: N2 1.23
N2: O1 1.23, O3 1.22, C4 1.46
O3: N2 1.22
C4: N2 1.46, C5 1.32, H12 1.08
C5: C4 1.32, C6 1.50, C9 1.48
C6: C5 1.50, F7 1.35, F8 1.36, H13 1.09
F7: C6 1.35
F8: C6 1.36
C9: C5 1.48, C10 1.51, C11 1.49, H14 1.09
C10: C9 1.51, C11 1.50, H15 1.09, H16 1.08
C11: C9 1.49, C10 1.50, H17 1.08, H18 1.08

Double bonds: O1=N2, C4=C5

| atom | x (Å) | y (Å) | z (Å) |
| --- | --- | --- | --- |
| O1 | -2.51 | 1.24 | 1.74 |
| N2 | -1.90 | 0.23 | 1.40 |
| O3 | -1.50 | -0.64 | 2.15 |
| C4 | -1.66 | 0.09 | -0.03 |
| C5 | -0.48 | -0.26 | -0.52 |
| C6 | -0.33 | -0.39 | -2.01 |
| F7 | 0.09 | -1.64 | -2.30 |
| F8 | -1.51 | -0.20 | -2.65 |
| C9 | 0.75 | -0.53 | 0.26 |
| C10 | 1.95 | 0.36 | 0.05 |
| C11 | 1.21 | 0.38 | 1.35 |
| H12 | -2.52 | 0.36 | -0.62 |
| H13 | 0.40 | 0.31 | -2.42 |
| H14 | 0.97 | -1.59 | 0.39 |
| H15 | 2.93 | -0.11 | 0.01 |
| H16 | 1.84 | 1.22 | -0.59 |
| H17 | 1.66 | -0.08 | 2.22 |
| H18 | 0.61 | 1.25 | 1.57 |